Computed geometry and vibrations of CO[C@@H](C)C[C@@H]1CNCC[C@@H]1P(C)C, C11H24NOP (isolated molecules, Å, at the energy minimum)

Vibrational wavenumbers, cm⁻¹: 25, 39, 61, 70, 96, 128, 149, 168, 195, 207, 217, 229, 232, 247, 273, 290, 318, 320, 348, 395, 430, 463, 489, 505, 544, 628, 688, 726, 754, 810, 819, 824, 849, 870, 889, 903, 917, 924, 940, 963, 967, 1018, 1044, 1069, 1086, 1098, 1122, 1143, 1158, 1167, 1181, 1184, 1204, 1227, 1238, 1242, 1260, 1306, 1313, 1322, 1328, 1330, 1350, 1363, 1380, 1386, 1392, 1411, 1427, 1428, 1466, 1470, 1475, 1479, 1480, 1483, 1484, 1490, 1494, 1501, 1505, 1508, 1514, 1519, 2928, 2929, 2970, 2985, 2999, 3018, 3021, 3037, 3038, 3042, 3044, 3061, 3081, 3084, 3088, 3106, 3109, 3110, 3118, 3124, 3127, 3130, 3132, 3536
Zero-point energy: 902 kJ/mol
Entropy at 298.15 K (vibrations below 60 cm^-1 counted as 60): 548.4 J/(mol K)
Rotational constants (GHz): 0.750, 0.402, 0.324

38
CO[C@@H](C)C[C@@H]1CNCC[C@@H]1P(C)C C11H24NOP
C -2.225 -3.031 1.504
O -0.842 -2.961 1.765
C -0.344 -1.631 1.847
C 1.004 -1.734 2.528
C -0.266 -0.998 0.461
C 0.322 0.415 0.427
C -0.426 1.387 1.341
N -1.791 1.561 0.864
C -1.800 2.231 -0.431
C -1.085 1.364 -1.457
C 0.334 1.017 -0.993
P 1.183 -0.062 -2.241
C 2.851 -0.156 -1.473
C 1.549 1.215 -3.513
H -2.790 -2.433 2.226
H -2.513 -4.075 1.602
H -2.476 -2.690 0.497
H -1.032 -1.052 2.477
H 1.693 -2.303 1.902
H 1.433 -0.750 2.712
H 0.899 -2.250 3.480
H 0.335 -1.662 -0.166
H -1.266 -0.973 0.031
H 1.357 0.373 0.777
H -0.454 1.016 2.365
H 0.127 2.341 1.352
H -2.323 2.100 1.533
H -2.833 2.401 -0.733
H -1.297 3.210 -0.383
H -1.047 1.895 -2.410
H -1.659 0.450 -1.620
H 0.909 1.951 -0.937
H 3.202 0.823 -1.138
H 3.554 -0.549 -2.207
H 2.840 -0.839 -0.625
H 2.233 0.793 -4.249
H 0.638 1.500 -4.036
H 2.005 2.106 -3.077